## Calculated conformers (gas phase, atoms numbered as in the SMILES, hydrogens last, machine-learned potential, ±0.1 kcal/mol)

### O=C(O)c1cccc(/C=C/[N+](=O)[O-])c1

| conformer | shape | energy above the lowest (kcal/mol) |
| --- | --- | --- |
| 1 | O1-C2-O3-H15 0°; O1-C2-C4-C5 -179°; C7-C8-C9-C10 -179°; C9-C10-N11-O12 179° | 0.00 |
| 2 | O1-C2-O3-H15 0°; O1-C2-C4-C5 -1°; C7-C8-C9-C10 179°; C9-C10-N11-O12 1° | 0.02 |
| 3 | O1-C2-O3-H15 0°; O1-C2-C4-C5 -1°; C7-C8-C9-C10 1°; C9-C10-N11-O12 -1° | 0.11 |
| 4 | O1-C2-O3-H15 0°; O1-C2-C4-C5 -179°; C7-C8-C9-C10 -7°; C9-C10-N11-O12 0° | 0.14 |
| 5 | O1-C2-O3-H15 -173°; O1-C2-C4-C5 -160°; C7-C8-C9-C10 -177°; C9-C10-N11-O12 0° | 6.59 |

### O=C(O)c1cccc(/C=C\[N+](=O)[O-])c1

| conformer | shape | energy above the lowest (kcal/mol) |
| --- | --- | --- |
| 1 | O1-C2-O3-H15 0°; O1-C2-C4-C5 -177°; C7-C8-C9-C10 -36°; C9-C10-N11-O12 154° | 0.00 |
| 2 | O1-C2-O3-H15 0°; O1-C2-C4-C5 1°; C7-C8-C9-C10 38°; C9-C10-N11-O12 -156° | 0.17 |
| 3 | O1-C2-O3-H15 0°; O1-C2-C4-C5 0°; C7-C8-C9-C10 145°; C9-C10-N11-O12 -27° | 0.35 |
| 4 | O1-C2-O3-H15 -170°; O1-C2-C4-C5 25°; C7-C8-C9-C10 150°; C9-C10-N11-O12 -25° | 5.55 |

### C=CC[C@@H](O)/C=C/C(=O)C(N)=O

| conformer | shape | energy above the lowest (kcal/mol) |
| --- | --- | --- |
| 1 | C1-C2-C3-C4 -106°; C2-C3-C4-O5 62°; C3-C4-O5-H19 -45°; C3-C4-C6-C7 -119°; C6-C7-C8-O9 0° | 0.00 |
| 2 | C1-C2-C3-C4 104°; C2-C3-C4-O5 -61°; C3-C4-O5-H19 46°; C3-C4-C6-C7 -125°; C6-C7-C8-O9 -2° | 0.13 |
| 3 | C1-C2-C3-C4 14°; C2-C3-C4-O5 64°; C3-C4-O5-H19 -46°; C3-C4-C6-C7 -119°; C6-C7-C8-O9 1° | 1.40 |
| 4 | C1-C2-C3-C4 102°; C2-C3-C4-O5 -62°; C3-C4-O5-H19 44°; C3-C4-C6-C7 108°; C6-C7-C8-O9 3° | 1.45 |
| 5 | C1-C2-C3-C4 117°; C2-C3-C4-O5 171°; C3-C4-O5-H19 177°; C3-C4-C6-C7 119°; C6-C7-C8-O9 0° | 1.47 |

### C=CC[C@@H](O)/C=C\C(=O)C(N)=O

| conformer | shape | energy above the lowest (kcal/mol) |
| --- | --- | --- |
| 1 | C1-C2-C3-C4 -105°; C2-C3-C4-O5 63°; C3-C4-O5-H19 -47°; C3-C4-C6-C7 83°; C6-C7-C8-O9 -9° | 0.00 |
| 2 | C1-C2-C3-C4 122°; C2-C3-C4-O5 63°; C3-C4-O5-H19 -166°; C3-C4-C6-C7 169°; C6-C7-C8-O9 15°; hydrogen bond O5-H···O9 2.02 Å | 0.91 |
| 3 | C1-C2-C3-C4 104°; C2-C3-C4-O5 -62°; C3-C4-O5-H19 41°; C3-C4-C6-C7 84°; C6-C7-C8-O9 -9° | 1.11 |
| 4 | C1-C2-C3-C4 -117°; C2-C3-C4-O5 176°; C3-C4-O5-H19 -166°; C3-C4-C6-C7 167°; C6-C7-C8-O9 18°; hydrogen bond O5-H···O9 2.05 Å | 1.42 |
| 5 | C1-C2-C3-C4 -6°; C2-C3-C4-O5 174°; C3-C4-O5-H19 -167°; C3-C4-C6-C7 170°; C6-C7-C8-O9 16°; hydrogen bond O5-H···O9 2.02 Å | 1.47 |

### C#CC[C@@H]1CCC=C[C@H]1c1ccc([N+](=O)[O-])cc1

| conformer | shape | energy above the lowest (kcal/mol) |
| --- | --- | --- |
| 1 | C2-C3-C4-C5 64°; C8-C9-C10-C11 49°; C12-C13-N14-O15 -178° | 0.00 |
| 2 | C2-C3-C4-C5 -63°; C8-C9-C10-C11 -128°; C12-C13-N14-O15 0° | 0.82 |
| 3 | C2-C3-C4-C5 -171°; C8-C9-C10-C11 28°; C12-C13-N14-O15 -179° | 1.05 |
| 4 | C2-C3-C4-C5 -56°; C8-C9-C10-C11 28°; C12-C13-N14-O15 -179° | 1.49 |

### C(/C=C\[C@@H]1CO1)=C/C=C/[C@@H]1CO1

| conformer | shape | energy above the lowest (kcal/mol) |
| --- | --- | --- |
| 1 | C7-C1-C2-C3 179°; C2-C3-C4-C5 -150°; C1-C7-C8-C9 -179°; C8-C9-C10-C11 -151° | 0.00 |
| 2 | C7-C1-C2-C3 -52°; C2-C3-C4-C5 -161°; C1-C7-C8-C9 172°; C8-C9-C10-C11 55° | 1.66 |
| 3 | C7-C1-C2-C3 179°; C2-C3-C4-C5 80°; C1-C7-C8-C9 -179°; C8-C9-C10-C11 69° | 1.72 |
| 4 | C7-C1-C2-C3 -52°; C2-C3-C4-C5 -163°; C1-C7-C8-C9 176°; C8-C9-C10-C11 -35° | 3.78 |